Electron affinities of radicals, calculated (isolated molecules, 298.15 K, ±0.02 eV)

radical,anion,electron affinity (eV)
[CH2]S(=O)C1OCOO1,[CH2-]S(=O)C1OCOO1,2.067
C=CCC[C](C)C(=O)N=[N+]=[N-],C=CCC[C-](C)C(=O)N=[N+]=[N-],2.013
CC[CH]C(=O)OCS(C)(=O)=O,CC[CH-]C(=O)OCS(C)(=O)=O,2.416
CCCC(=O)O[CH]S(C)(=O)=O,CCCC(=O)O[CH-]S(C)(=O)=O,2.211
[CH2]S(=O)(=O)COC(=O)CCC,[CH2-]S(=O)(=O)COC(=O)CCC,2.483